**Calculated geometry and vibrations (isolated molecules, Å, at the energy minimum)**

O=C(O)c1ccccc1Cl, C7H5ClO2:

15
O=C(O)c1ccccc1Cl C7H5ClO2
O 2.344 -0.974 -1.586
C 1.937 -0.188 -0.773
O 2.751 0.705 -0.165
C 0.538 -0.078 -0.279
C 0.312 0.443 0.999
C -0.966 0.509 1.532
C -2.047 0.065 0.780
C -1.847 -0.435 -0.499
C -0.562 -0.512 -1.027
Cl -0.410 -1.106 -2.639
H 3.633 0.530 -0.517
H 1.159 0.789 1.570
H -1.116 0.907 2.525
H -3.049 0.113 1.181
H -2.679 -0.766 -1.102

Vibrational wavenumbers, cm⁻¹: 38, 118, 193, 206, 297, 358, 418, 454, 488, 545, 600, 638, 696, 713, 762, 797, 808, 892, 980, 1008, 1061, 1067, 1128, 1161, 1180, 1215, 1290, 1316, 1380, 1471, 1514, 1617, 1641, 1810, 3194, 3208, 3217, 3225, 3777
Zero-point energy: 66.5 kcal/mol
Entropy at 298.15 K (vibrations below 60 cm^-1 counted as 60): 381.9 J/(mol K)
Rotational constants (GHz): 1.477, 1.200, 0.675

O=C(O)c1ccccc1O, C7H6O3:

16
O=C(O)c1ccccc1O C7H6O3
O 1.104 0.884 -2.439
C 0.407 0.018 -1.937
O -0.114 -0.968 -2.681
C 0.067 -0.052 -0.515
C -0.738 -1.082 -0.007
C -1.047 -1.137 1.336
C -0.549 -0.151 2.193
C 0.245 0.873 1.714
C 0.563 0.936 0.354
O 1.337 1.950 -0.058
H 0.186 -0.805 -3.584
H -1.110 -1.831 -0.690
H -1.667 -1.933 1.720
H -0.784 -0.187 3.247
H 0.636 1.640 2.366
H 1.464 1.846 -1.019

Vibrational wavenumbers, cm⁻¹: 88, 142, 244, 251, 368, 426, 440, 526, 538, 568, 595, 652, 719, 758, 761, 772, 819, 864, 883, 978, 1003, 1053, 1099, 1158, 1172, 1215, 1260, 1301, 1355, 1403, 1447, 1505, 1528, 1635, 1667, 1752, 3191, 3208, 3215, 3224, 3527, 3776
Zero-point energy: 75.9 kcal/mol
Entropy at 298.15 K (vibrations below 60 cm^-1 counted as 60): 365.7 J/(mol K)
Rotational constants (GHz): 2.358, 1.232, 0.809

O=C(O)c1ccccc1[N+](=O)[O-], C7H5NO4:

17
O=C(O)c1ccccc1[N+](=O)[O-] C7H5NO4
O 2.334 -1.115 1.532
C 1.178 -1.175 1.213
O 0.321 -2.101 1.669
C 0.554 -0.292 0.184
C 1.256 -0.093 -1.000
C 0.704 0.655 -2.033
C -0.562 1.212 -1.893
C -1.274 1.033 -0.714
C -0.702 0.294 0.307
N -1.433 0.227 1.577
O -0.770 0.279 2.601
O -2.651 0.164 1.521
H 0.791 -2.609 2.342
H 2.235 -0.540 -1.099
H 1.261 0.800 -2.946
H -0.993 1.795 -2.693
H -2.251 1.467 -0.566

Vibrational wavenumbers, cm⁻¹: 31, 93, 113, 165, 186, 255, 332, 363, 409, 420, 541, 579, 587, 635, 680, 704, 745, 783, 797, 803, 870, 904, 983, 1013, 1054, 1097, 1135, 1172, 1181, 1222, 1296, 1337, 1390, 1400, 1483, 1524, 1596, 1629, 1662, 1816, 3199, 3210, 3218, 3229, 3772
Zero-point energy: 73.8 kcal/mol
Entropy at 298.15 K (vibrations below 60 cm^-1 counted as 60): 409.8 J/(mol K)
Rotational constants (GHz): 1.211, 1.067, 0.620